Geometry, calculated (isolated molecules, Å, at the energy minimum)

35
C13H18N2O2
H 0.462 1.474 -0.665
H -0.532 5.190 -0.979
C -1.953 -0.545 0.584
N 2.007 -3.329 -0.791
H 1.206 -4.649 1.897
H -2.974 2.489 1.693
H -0.011 3.602 -1.544
H 2.509 -2.242 -2.487
C -0.430 1.190 -0.132
H 1.250 -5.990 0.761
C -2.363 1.749 1.193
H 2.700 -4.994 1.004
C -0.812 3.604 0.470
O -0.103 -4.027 -0.417
C -0.772 4.126 -0.965
N -0.066 -1.170 -0.735
H 2.962 -3.350 -0.485
H 0.867 -2.925 -2.466
H -3.621 0.098 1.753
O 1.764 -0.058 -1.567
C -0.798 -0.152 -0.099
H -1.731 3.982 -1.461
C -1.215 2.148 0.515
H 1.325 3.288 0.646
H 0.790 4.888 1.162
C 1.614 -4.983 0.945
C -2.728 0.405 1.226
H -0.431 -2.113 -0.646
C 0.531 3.829 1.163
C 1.636 -2.433 -1.871
H -1.574 4.166 1.015
H -2.231 -1.591 0.607
C 1.127 -1.078 -1.378
H 0.504 3.481 2.195
C 1.091 -4.082 -0.140

Structure: CC(=O)NCC(=O)Nc1cccc(C(C)C)c1

30
C11H13N3O3
C -1.291 -2.983 -0.448
C 2.239 1.694 -2.191
C -1.146 -0.770 1.239
H -1.053 0.092 1.877
H 4.302 2.182 -1.706
O -0.627 2.056 1.037
C 3.724 1.544 -2.371
H -2.627 -1.180 4.784
N -2.245 -1.054 3.865
N -0.291 0.543 -0.657
C -0.772 -0.652 -0.098
H 2.520 2.992 -0.643
C -2.010 -2.189 3.149
C 0.429 2.818 -0.977
O -2.113 -3.296 3.643
C -0.224 1.770 -0.077
H 3.989 0.504 -2.194
C -0.848 -1.764 -0.941
H -2.003 -4.048 1.293
H -0.553 -1.665 -1.978
N 1.833 2.557 -1.230
O 1.436 1.067 -2.873
H 0.097 0.489 -1.594
H -0.086 2.854 -1.937
H 3.971 1.779 -3.403
H -2.380 -0.172 3.410
C -1.664 -3.108 0.884
C -1.595 -1.999 1.721
H -1.344 -3.836 -1.109
H 0.332 3.775 -0.476

Structure: CC(=O)NCC(=O)Nc1cccc(C(N)=O)c1

29
C11H14N2O2
C 0.569 -3.940 2.170
H -1.756 -3.196 1.414
H -1.036 -2.868 -1.394
N -1.109 -3.037 0.663
H -1.544 1.830 -0.553
C -1.462 -0.914 -0.578
C -1.596 -2.437 -0.565
O -2.444 -0.194 -0.545
H -1.046 4.713 -1.533
N -0.168 -0.503 -0.624
H 2.349 0.056 -0.606
H 1.216 -3.257 2.715
C -0.773 4.432 -0.515
O 1.047 -3.036 0.009
H 1.943 4.321 -0.484
H 1.135 -4.845 1.967
C 0.106 3.213 -0.519
H -1.695 4.248 0.033
C 0.337 0.808 -0.587
H 3.374 2.302 -0.546
C 0.203 -3.304 0.857
H -0.264 5.280 -0.062
H 0.517 -1.250 -0.617
C 1.728 0.942 -0.585
H -0.296 -4.183 2.782
H -2.651 -2.667 -0.677
C 1.493 3.338 -0.516
C -0.472 1.943 -0.554
C 2.298 2.203 -0.550

Structure: CC(=O)NCC(=O)Nc1cccc(C)c1

31
C11H15N3O2
H 1.387 -0.501 -1.023
C 3.353 -3.297 0.804
C 0.586 3.018 0.428
C 0.940 1.775 -0.069
H -3.692 1.185 1.678
C -1.747 2.439 0.253
H -0.173 -3.460 -1.952
H -2.156 0.473 -0.530
H 1.143 -2.380 -2.462
C -0.353 -1.493 -1.183
C 0.504 -2.676 -1.631
H 1.981 1.511 -0.200
H 3.533 -2.570 1.592
H -3.335 3.842 0.519
N -3.770 2.195 1.708
C -0.755 3.353 0.592
C -3.203 2.761 0.481
N 0.384 -0.381 -0.923
H 2.861 -4.171 1.224
C -1.396 1.187 -0.256
O 2.963 -1.643 -0.877
C 2.552 -2.635 -0.284
H 1.359 3.729 0.687
H -1.030 4.327 0.976
H 4.316 -3.588 0.391
O -1.562 -1.591 -1.083
H -3.797 2.393 -0.356
N 1.354 -3.192 -0.574
H -3.217 2.493 2.501
C -0.053 0.852 -0.413
H 1.022 -3.955 -0.015

Structure: CC(=O)NCC(=O)Nc1cccc(CN)c1